**Geometry, computed (gas phase, Å, at the energy minimum)**

20
C4H6N10
N 0.5353 2.7261 -1.4376
N -0.7568 -0.2681 1.0581
N 0.5439 -2.1258 0.1983
C 0.8492 1.4549 -1.5709
N 1.6016 1.3233 -2.6725
H -1.3074 -0.0853 3.0732
H 1.0267 -1.6632 -0.5553
N 0.5193 0.3756 -0.7739
N 1.7561 2.5346 -3.2406
N -0.7522 -2.4985 1.8903
H -2.6238 -0.5174 1.9775
H 2.0109 0.5017 -3.0797
C -0.3226 0.6491 0.1664
C -0.3351 -1.5821 1.0467
H -1.9771 1.1403 1.9708
N 1.1133 3.3615 -2.4911
H -0.7386 1.6435 0.3012
C -1.7304 0.0903 2.0884
N 0.6815 -3.4270 0.5225
N -0.0938 -3.6336 1.5282
SMILES: CN(/C=N/c1nnn[nH]1)c1nnn[nH]1

21
C5H7ClN6O2
C -1.7666 0.3512 -0.1058
C 2.3403 0.2130 0.8878
C 2.7060 -0.7878 -1.3062
N -2.3285 0.3275 -1.3334
H -1.8448 0.1308 -2.1956
C -2.7959 0.7815 0.7015
N 1.8040 -0.2732 -0.3799
H 1.6922 0.9926 1.2734
O 3.8850 -0.8827 -1.0769
H 2.2291 -1.0992 -2.2380
H -0.8800 -1.5318 1.4043
H 3.3260 0.6198 0.6831
Cl -2.7822 1.0777 2.3803
O 0.1838 -0.0312 -1.9691
N -3.6055 0.7281 -1.2944
N -0.2416 -0.7435 1.4015
N -0.4552 -0.0139 0.2122
H -0.4846 -0.1515 2.1859
C 0.4950 -0.1098 -0.7937
N -3.8984 0.9906 -0.0516
H 2.4221 -0.5880 1.6146
SMILES: CN(C=O)C(=O)N(N)c1[nH]nnc1Cl

31
C10H10ClF3N4O3
N 0.8193 0.1476 -3.1663
O -0.5227 0.5278 4.8691
C 1.5070 2.5439 1.7066
C -0.7795 -0.2831 -1.4552
H 0.0298 -0.0045 5.4476
O 0.8772 -3.4316 -1.5543
F 1.7921 3.1665 0.5806
H 2.0464 0.6403 -4.4689
C -0.4987 0.0312 0.0035
F 0.9706 3.4548 2.5494
H -2.2656 -2.4288 -2.7583
H 0.4610 2.0235 4.0618
H -1.2734 -0.9195 3.1524
N -0.5791 -1.6790 -1.7559
H -1.0894 -1.5899 -3.7921
H 1.0381 -1.7367 -0.4662
N 0.3096 1.0527 0.2475
N 0.3966 1.0256 3.9151
O 1.4212 1.1385 -3.9371
C 0.5620 1.3808 1.5098
C 0.0256 0.6964 2.6085
C 0.5170 -2.3219 -1.2323
C -1.2087 -2.2536 -2.9385
Cl -2.5464 0.1119 -1.7016
F 2.6562 2.1457 2.2653
H -0.2384 1.7131 -2.3238
C -0.0347 0.6502 -2.3722
H -1.7608 -1.5247 0.7828
C -1.0970 -0.7068 1.0230
C -0.8281 -0.3758 2.3354
H -0.7071 -3.1948 -3.1356
SMILES: CN(C=O)[C@](Cl)(/C=N/O)c1ccc(NO)c(C(F)(F)F)n1

47
C15H26BNO3S
C 1.9508 -1.1352 1.0098
C -1.2541 1.5204 -2.3190
H 0.9521 1.6017 -2.3371
H -0.8839 2.0611 2.2225
N -1.6974 -0.1075 1.6987
C -1.6170 -0.1959 3.1512
O -0.0982 0.7287 4.9683
H 3.3816 -2.6557 -1.7087
H 1.8586 -3.1843 0.3387
C 3.3214 -2.0401 -0.8108
H -2.9265 -0.6808 0.0894
H 0.5416 -1.0631 2.6648
H 0.3603 -0.8192 -2.7171
H -3.7734 -0.2903 1.5999
H 2.8376 -0.3051 -2.0159
H -1.0680 0.4910 -4.2129
H -1.3593 -1.2043 3.5035
H 4.4743 -0.2551 -1.3441
H -2.6224 0.0035 3.5346
O -0.4637 2.0937 3.0883
H 0.2360 3.1485 -2.8175
C -1.2058 1.2862 -0.7878
B -0.6656 0.9205 3.7467
C -1.4332 0.2977 -3.2010
C 0.6000 -0.8452 1.6070
C -2.8912 -0.7630 1.1706
C -0.2127 2.4714 -0.6963
H 0.6145 2.3767 0.0055
O -1.0620 -1.1059 -1.2552
H -1.0328 -1.8284 -3.1393
C 0.0976 2.2648 -2.1988
H -2.9018 -1.8291 1.4267
H -0.7347 3.4123 -0.5269
S 2.8368 0.3342 0.3155
H -2.4978 0.0666 -3.2772
H -2.1464 1.3732 -0.2497
H -2.0306 2.2545 -2.5386
H 2.5831 -1.4849 1.8252
H 1.1603 -2.0362 -0.7916
C 3.4490 -0.5595 -1.1484
H 0.4172 1.4909 5.2412
H 0.5392 0.0680 -0.7635
H 4.1347 -2.3318 -0.1440
C -0.5129 -0.3966 0.9914
C 1.9865 -2.1931 -0.0980
C -0.5116 -0.0360 -0.4775
C -0.7300 -0.9193 -2.6230
SMILES: CN(CB(O)O)/C(=C/[C@H]1CCCS1)[C@H]1OCC[C@@H]2CC[C@@H]21

47
C15H26BNO3S
O -1.3040 0.6086 -1.3726
S 3.1492 0.3929 0.8175
H 4.5294 -1.3327 -0.1609
H -1.5125 -3.1753 -0.3125
H -0.5040 -1.9995 -1.1767
H 0.7349 3.5588 0.0821
H 1.9129 -0.3020 2.7406
H 1.9928 1.0059 -1.1691
B 0.5712 2.2621 -1.6583
H 2.3950 -2.5790 0.8015
H -4.1990 0.8713 -0.5597
H 0.6390 1.4147 2.9024
H 4.3288 -1.4593 2.8793
H 5.4245 -0.3587 1.0156
H -4.2363 -1.5518 -0.4049
H -0.7140 2.4357 2.3795
C -0.0671 0.3568 0.6453
C 2.6049 -2.0733 1.7474
H 4.6593 -2.7988 1.7762
H -2.3018 -1.5350 -2.7474
C -2.6394 -2.0304 -1.8391
N 0.5020 1.6495 0.8185
H -2.0655 1.0098 0.5010
H -2.4308 0.9035 -3.0056
H -2.6357 2.1356 -1.7638
O -0.0220 2.9518 -2.6826
H -2.3303 -1.3553 1.1111
C 0.3298 2.1590 2.1724
C -2.1286 -1.0856 0.0743
C -1.5045 -2.2042 -0.8052
C 0.5935 -0.7145 1.1043
H 0.3669 2.6990 -3.5226
C -3.3727 -1.0754 -0.8676
C 0.1651 2.6618 -0.1820
H -0.8929 2.9628 -0.1363
H 0.9488 3.0461 2.2985
H 2.1815 -2.6756 2.5524
C 4.4792 -0.8583 0.8182
C -2.5362 1.0594 -1.9342
H 0.1207 -1.6857 1.0411
C 4.1035 -1.8684 1.8928
C -1.4297 0.2584 0.0056
C 1.9576 -0.6902 1.7201
H -4.5108 0.2290 -2.1573
C -3.7504 0.3046 -1.3779
H -3.1844 -2.9318 -2.1113
O 1.5822 1.4036 -1.9499
SMILES: CN(CB(O)O)/C(=C\[C@H]1CCCS1)[C@H]1OCC[C@H]2CC[C@H]21

31
C7H10BBrClN7O3S
B 0.2793 2.5095 -0.0683
N 1.8994 -0.1822 0.0473
Br 0.0155 -4.7083 0.3555
N -0.5313 0.3961 -1.2701
O 0.4461 3.2915 1.0324
H 2.8617 -0.0148 0.3032
C 0.1888 -1.8308 -0.3117
C -0.6636 -0.9593 -0.9872
H -0.9052 1.8628 -2.6814
H -1.7644 1.6326 -0.0739
H 0.0094 2.9758 1.8255
H 1.6889 0.1628 -0.8826
N -1.7286 -1.6988 -1.3709
S 1.7799 -2.0004 1.9917
H 1.5574 3.5738 -1.0497
C -0.5030 -3.0692 -0.3572
H -1.0285 0.2106 -3.2915
N 1.0574 0.4910 2.9958
C -0.7207 1.2839 -0.1078
H -2.5304 -1.3906 -1.8886
Cl 2.7595 -2.6871 -0.5765
N -1.6474 -2.9973 -1.0049
O -1.0407 0.1601 3.3514
C 1.5464 -1.5332 0.2153
H -2.3365 0.8987 -2.2906
O 0.9855 2.8154 -1.1911
N 0.0347 1.0773 3.4036
C -1.2489 0.8587 -2.4459
C 0.6966 -0.8099 2.6564
N -0.5739 -1.0103 2.8777
H -0.5835 0.6919 0.7942
SMILES: CN(CB(O)O)c1[nH]nc(Br)c1[C@](N)(Cl)Sc1nnon1